Computed conformers (isolated molecules, atoms numbered as in the SMILES, hydrogens last, ±0.4 kJ/mol)

CC(C)[C@@H]1N[C@@H](CN[C@@H]2CCNC2)C[C@@H]2CCC[C@]21B(O)O:

conformer: shape, ΔE (kJ/mol)
- 1: C1-C2-C4-N5 -176°; N5-C6-C7-N8 -172°; C6-C7-N8-C9 176°; C7-N8-C9-C10 -74°; C18-C19-B20-O21 -14°; C2 on C4 equatorial; C7 on C6 axial; C16 on C15 equatorial; C18 on C19 equatorial; B20 on C19 axial; hydrogen bond O22-H···N5 1.86 Å, 0.0
- 2: C1-C2-C4-N5 -69°; N5-C6-C7-N8 -47°; C6-C7-N8-C9 -159°; C7-N8-C9-C10 74°; C18-C19-B20-O21 69°; C2 on C4 equatorial; C7 on C6 axial; C16 on C15 equatorial; C18 on C19 equatorial; B20 on C19 axial, 36.0
- 3: C1-C2-C4-N5 -164°; N5-C6-C7-N8 -31°; C6-C7-N8-C9 -149°; C7-N8-C9-C10 -69°; C18-C19-B20-O21 -175°; C2 on C4 equatorial; C7 on C6 axial; C16 on C15 equatorial; C18 on C19 equatorial; B20 on C19 axial; hydrogen bond N5-H···O21 2.22 Å, 40.7

CC(C)[C@@H]1N[C@H](CN[C@@H]2CCNC2)C[C@@H]2CCC[C@@]21B(O)O:

- 1: C1-C2-C4-N5 58°; N5-C6-C7-N8 -61°; C6-C7-N8-C9 169°; C7-N8-C9-C10 -174°; C18-C19-B20-O21 173°; C2 on C4 equatorial; C7 on C6 equatorial; C16 on C15 equatorial; C18 on C19 axial; B20 on C19 equatorial, 0.0
- 2: C1-C2-C4-N5 -60°; N5-C6-C7-N8 62°; C6-C7-N8-C9 -176°; C7-N8-C9-C10 -175°; C18-C19-B20-O21 7°; C2 on C4 equatorial; C7 on C6 equatorial; C16 on C15 equatorial; C18 on C19 axial; B20 on C19 equatorial, 0.4
- 3: C1-C2-C4-N5 -75°; N5-C6-C7-N8 54°; C6-C7-N8-C9 107°; C7-N8-C9-C10 -66°; C18-C19-B20-O21 -4°; C2 on C4 equatorial; C7 on C6 equatorial; C16 on C15 equatorial; C18 on C19 axial; B20 on C19 equatorial, 3.1
- 4: C1-C2-C4-N5 -60°; N5-C6-C7-N8 177°; C6-C7-N8-C9 -174°; C7-N8-C9-C10 -66°; C18-C19-B20-O21 6°; C2 on C4 equatorial; C7 on C6 equatorial; C16 on C15 equatorial; C18 on C19 axial; B20 on C19 equatorial, 12.3
- 5: C1-C2-C4-N5 -174°; N5-C6-C7-N8 -179°; C6-C7-N8-C9 -77°; C7-N8-C9-C10 -151°; C18-C19-B20-O21 -3°; C2 on C4 equatorial; C7 on C6 equatorial; C16 on C15 equatorial; C18 on C19 axial; B20 on C19 equatorial, 16.4

CCOc1cc(S(=O)(=O)Nc2ccnc(CCO)n2)ncc1N:

- 1: C1-C2-O3-C4 180°; C2-O3-C4-C5 1°; C5-C6-S7-O8 7°; C6-S7-N10-C11 75°; S7-N10-C11-C12 12°; hydrogen bond O18-H···N14 2.06 Å, 0.0
- 2: C1-C2-O3-C4 -180°; C2-O3-C4-C5 0°; C5-C6-S7-O8 130°; C6-S7-N10-C11 -76°; S7-N10-C11-C12 -9°; hydrogen bond O18-H···N14 2.06 Å, 0.4
- 3: C1-C2-O3-C4 -78°; C2-O3-C4-C5 -4°; C5-C6-S7-O8 -5°; C6-S7-N10-C11 -72°; S7-N10-C11-C12 -20°; hydrogen bond O18-H···N14 2.06 Å, 4.1
- 4: C1-C2-O3-C4 -79°; C2-O3-C4-C5 -2°; C5-C6-S7-O8 -128°; C6-S7-N10-C11 77°; S7-N10-C11-C12 9°; hydrogen bond O18-H···N14 2.06 Å, 4.5
- 5: C1-C2-O3-C4 -179°; C2-O3-C4-C5 -1°; C5-C6-S7-O8 -119°; C6-S7-N10-C11 -56°; S7-N10-C11-C12 -29°, 11.4

O=C(N[C@@H]1CCCSC1)c1ccc2nonc2c1:

- 1: O1-C2-N3-C4 13°; C2-N3-C4-C5 -148°; O1-C2-C10-C11 27°; N3 on C4 axial, 0.0
- 2: O1-C2-N3-C4 -2°; C2-N3-C4-C5 -82°; O1-C2-C10-C11 -28°; N3 on C4 equatorial, 4.3
- 3: O1-C2-N3-C4 4°; C2-N3-C4-C5 -164°; O1-C2-C10-C11 155°; N3 on C4 equatorial, 5.6
- 4: O1-C2-N3-C4 -2°; C2-N3-C4-C5 64°; O1-C2-C10-C11 -156°; N3 on C4 equatorial, 11.5
- 5: O1-C2-N3-C4 -2°; C2-N3-C4-C5 -76°; O1-C2-C10-C11 -23°, 15.7

CS(=O)(=O)c1cocc1C(=O)O:

- 1: C1-S2-C5-C6 119°; C8-C9-C10-O11 -162°; C9-C10-O12-H18 -178°, 0.0
- 2: C1-S2-C5-C6 106°; C8-C9-C10-O11 -15°; C9-C10-O12-H18 -8°; hydrogen bond O12-H···O4 1.78 Å, 1.9
- 3: C1-S2-C5-C6 114°; C8-C9-C10-O11 13°; C9-C10-O12-H18 -178°, 5.4
- 4: C1-S2-C5-C6 0°; C8-C9-C10-O11 0°; C9-C10-O12-H18 180°, 23.2

CC(=S)OCC1CC1:

- 1: C1-C2-O4-C5 -179°; C2-O4-C5-C6 -176°; O4-C5-C6-C7 152°, 0.0
- 2: C1-C2-O4-C5 179°; C2-O4-C5-C6 -83°; O4-C5-C6-C7 -76°, 1.5
- 3: C1-C2-O4-C5 179°; C2-O4-C5-C6 102°; O4-C5-C6-C7 -87°, 4.0
- 4: C1-C2-O4-C5 180°; C2-O4-C5-C6 -180°; O4-C5-C6-C7 36°, 4.2
- 5: C1-C2-O4-C5 -180°; C2-O4-C5-C6 100°; O4-C5-C6-C7 39°, 8.7